**Bonds broken and formed, calculated (gas phase, 298.15 K, bond dissociation enthalpies in kJ/mol, ±2 kJ/mol)**

O=C(O)CC(=O)OC1CCC1 + chlorine, ClCl → O=C(O)CC(=O)OC1(Cl)CCC1 + hydrogen chloride, Cl: ΔH -126.0 kJ/mol
  broken: C-H in O=C(O)CC(=O)OC1CCC1 419.6, Cl-Cl in chlorine, ClCl 242.0
  formed: C-Cl in O=C(O)CC(=O)OC1(Cl)CCC1 356.5, H-Cl in hydrogen chloride, Cl 431.1

O=C(O)CC(=O)OF + chloromethane, CCl → fluoromethane, CF + O=C(O)CC(=O)OCl: ΔH -147.3 kJ/mol
  broken: F-O in O=C(O)CC(=O)OF 165.3, C-Cl in chloromethane, CCl 349.7
  formed: F-C in fluoromethane, CF 461.5, O-Cl in O=C(O)CC(=O)OCl 200.8

O=C(O)CC(=O)OOC(F)(F)F + hydrogen sulfide, S → O=C(O)CC(=O)OS + OC(F)(F)F: ΔH -207.1 kJ/mol
  broken: O-O in O=C(O)CC(=O)OOC(F)(F)F 173.6, S-H in hydrogen sulfide, S 380.5
  formed: O-S in O=C(O)CC(=O)OS 261.1, O-H in OC(F)(F)F 500.1

O=C(O)CC(=O)OS + hydrogen sulfide, S → O=C(O)S + CC(=O)OS: ΔH -0.8 kJ/mol
  broken: C-C in O=C(O)CC(=O)OS 356.8, S-H in hydrogen sulfide, S 380.5
  formed: C-S in O=C(O)S 326.6, C-H in CC(=O)OS 411.5